**Bond lengths and angles, computed (isolated molecules, atoms numbered as in the SMILES, hydrogens last)**

FC(F)(F)[C@@H]1[C@@H](Cl)[C@@H]2CCSC[C@@H]21:

bond: length (Å)
F1-C2: 1.336
C2-F3: 1.340
C2-F4: 1.341
C2-C5: 1.503
C5-C6: 1.532
C6-Cl7: 1.771
C6-C8: 1.534
C8-C9: 1.517
C9-C10: 1.522
C10-S11: 1.807
S11-C12: 1.805
C12-C13: 1.524
C13-C5: 1.557
C13-C8: 1.559
C5-H14: 1.089
C6-H15: 1.087
C8-H16: 1.091
C9-H17: 1.094
C9-H18: 1.091
C10-H19: 1.092
C10-H20: 1.088
C12-H21: 1.088
C12-H22: 1.089
C13-H23: 1.087

angle: value (degrees)
F1-C2-F3: 107.5
F1-C2-F4: 106.8
F1-C2-C5: 111.2
F3-C2-F4: 107.1
F3-C2-C5: 110.8
F4-C2-C5: 113.2
C2-C5-C6: 119.8
C2-C5-C13: 121.8
C6-C5-C13: 87.6
C5-C6-Cl7: 118.6
C5-C6-C8: 88.0
Cl7-C6-C8: 117.8
C6-C8-C9: 121.3
C6-C8-C13: 87.4

FC(F)(F)[C@@H]1[C@@H](Cl)[C@@H]2CCSC[C@H]21:

bond: length (Å)
F1-C2: 1.340
C2-F3: 1.335
C2-F4: 1.340
C2-C5: 1.499
C5-C6: 1.546
C6-Cl7: 1.770
C6-C8: 1.532
C8-C9: 1.506
C9-C10: 1.533
C10-S11: 1.822
S11-C12: 1.822
C12-C13: 1.506
C13-C5: 1.544
C13-C8: 1.533
C5-H14: 1.089
C6-H15: 1.087
C8-H16: 1.096
C9-H17: 1.092
C9-H18: 1.091
C10-H19: 1.091
C10-H20: 1.089
C12-H21: 1.089
C12-H22: 1.091
C13-H23: 1.092

angle: value (degrees)
F1-C2-F3: 107.2
F1-C2-F4: 107.1
F1-C2-C5: 112.0
F3-C2-F4: 107.5
F3-C2-C5: 112.0
F4-C2-C5: 110.8
C2-C5-C6: 118.8
C2-C5-C13: 118.2
C6-C5-C13: 86.0
C5-C6-Cl7: 118.3
C5-C6-C8: 87.3
Cl7-C6-C8: 118.3
C6-C8-C9: 128.9
C6-C8-C13: 87.0

FC(F)(F)[C@@H]1[C@@H](Cl)[C@H]2CCSC[C@@H]21:

bond: length (Å)
F1-C2: 1.342
C2-F3: 1.338
C2-F4: 1.338
C2-C5: 1.502
C5-C6: 1.557
C6-Cl7: 1.779
C6-C8: 1.542
C8-C9: 1.506
C9-C10: 1.534
C10-S11: 1.823
S11-C12: 1.824
C12-C13: 1.507
C13-C5: 1.554
C13-C8: 1.530
C5-H14: 1.087
C6-H15: 1.085
C8-H16: 1.094
C9-H17: 1.092
C9-H18: 1.091
C10-H19: 1.091
C10-H20: 1.089
C12-H21: 1.089
C12-H22: 1.090
C13-H23: 1.091

angle: value (degrees)
F1-C2-F3: 106.7
F1-C2-F4: 106.9
F1-C2-C5: 113.6
F3-C2-F4: 107.4
F3-C2-C5: 111.1
F4-C2-C5: 110.7
C2-C5-C6: 114.2
C2-C5-C13: 117.0
C6-C5-C13: 87.3
C5-C6-Cl7: 111.0
C5-C6-C8: 88.1
Cl7-C6-C8: 113.9
C6-C8-C9: 129.3
C6-C8-C13: 88.7

FC(F)(F)[C@@H]1[C@@H](Cl)[C@H]2CCSC[C@H]21:

bond: length (Å)
F1-C2: 1.335
C2-F3: 1.341
C2-F4: 1.342
C2-C5: 1.498
C5-C6: 1.532
C6-Cl7: 1.771
C6-C8: 1.546
C8-C9: 1.527
C9-C10: 1.521
C10-S11: 1.806
S11-C12: 1.803
C12-C13: 1.515
C13-C5: 1.542
C13-C8: 1.559
C5-H14: 1.089
C6-H15: 1.086
C8-H16: 1.089
C9-H17: 1.091
C9-H18: 1.090
C10-H19: 1.089
C10-H20: 1.092
C12-H21: 1.091
C12-H22: 1.090
C13-H23: 1.092

angle: value (degrees)
F1-C2-F3: 107.6
F1-C2-F4: 107.1
F1-C2-C5: 112.0
F3-C2-F4: 106.9
F3-C2-C5: 110.9
F4-C2-C5: 112.0
C2-C5-C6: 118.5
C2-C5-C13: 118.2
C6-C5-C13: 86.8
C5-C6-Cl7: 118.5
C5-C6-C8: 88.8
Cl7-C6-C8: 119.7
C6-C8-C9: 113.6
C6-C8-C13: 85.8

Nc1ccc(N[C@@H](Br)C(=O)O)cc1:

bond: length (Å)
N1-C2: 1.400
C2:C3: 1.397
C3:C4: 1.385
C4:C5: 1.395
C5-N6: 1.404
N6-C7: 1.373
C7-Br8: 2.070
C7-C9: 1.506
C9=O10: 1.202
C9-O11: 1.336
C5:C12: 1.392
C12:C13: 1.390
C13:C2: 1.392
N1-H14: 1.007
N1-H15: 1.007
C3-H16: 1.082
C4-H17: 1.082
N6-H18: 1.010
C7-H19: 1.082
O11-H20: 0.966
C12-H21: 1.080
C13-H22: 1.082

angle: value (degrees)
N1-C2-C3: 120.7
N1-C2-C13: 120.9
C3-C2-C13: 118.3
C2-C3-C4: 120.7
C3-C4-C5: 120.7
C4-C5-N6: 118.7
C4-C5-C12: 118.9
N6-C5-C12: 122.5
C5-N6-C7: 123.1
N6-C7-Br8: 114.9
N6-C7-C9: 110.4
Br8-C7-C9: 102.1
C7-C9-O10: 123.5
C7-C9-O11: 111.9

C=CCC(=O)CC(=O)S(C)(=O)=O:

bond: length (Å)
C1=C2: 1.331
C2-C3: 1.503
C3-C4: 1.511
C4=O5: 1.210
C4-C6: 1.525
C6-C7: 1.499
C7=O8: 1.195
C7-S9: 1.850
S9-C10: 1.760
S9=O11: 1.437
S9=O12: 1.433
C1-H13: 1.082
C1-H14: 1.080
C2-H15: 1.083
C3-H16: 1.093
C3-H17: 1.089
C6-H18: 1.090
C6-H19: 1.091
C10-H20: 1.087
C10-H21: 1.086
C10-H22: 1.088

angle: value (degrees)
C1-C2-C3: 123.6
C2-C3-C4: 111.1
C3-C4-O5: 123.0
C3-C4-C6: 116.6
O5-C4-C6: 120.5
C4-C6-C7: 108.4
C6-C7-O8: 127.3
C6-C7-S9: 114.0
O8-C7-S9: 118.7
C7-S9-C10: 101.7
C7-S9-O11: 107.4
C7-S9-O12: 106.8
C10-S9-O11: 109.5
C10-S9-O12: 109.7